Bond dissociation enthalpies (computed, gas phase, 298.15 K, ±0.5 kcal/mol)

O=C(C=Cc1cc(C(F)F)nnn1)NC1CCCCC1:

bond: radicals formed, bond dissociation enthalpy (kcal/mol)
C-H: O=C(C=Cc1cc(C(F)F)nnn1)N[C]1CCCCC1 + [H] (hydrogen atom), 93.6
C-H: O=C(C=Cc1cc([C](F)F)nnn1)NC1CCCCC1 + [H] (hydrogen atom), 97.1
C-N: [NH]C(=O)C=Cc1cc(C(F)F)nnn1 + [CH]1CCCCC1, 99.0
C-H: O=C(C=Cc1cc(C(F)F)nnn1)NC1C[CH]CCC1 + [H] (hydrogen atom), 99.2
C-H: O=C(C=Cc1cc(C(F)F)nnn1)NC1CC[CH]CC1 + [H] (hydrogen atom), 99.3
C-C: O=C(C=Cc1c[c]nnn1)NC1CCCCC1 + F[CH]F, 99.9
C-N: O=[C]C=Cc1cc(C(F)F)nnn1 + [NH]C1CCCCC1, 100.1
C-H: O=C(C=Cc1cc(C(F)F)nnn1)NC1[CH]CCCC1 + [H] (hydrogen atom), 100.4
C-C: O=[C]NC1CCCCC1 + [CH]=Cc1cc(C(F)F)nnn1, 101.0
C-F: O=C(C=Cc1cc([CH]F)nnn1)NC1CCCCC1 + [F] (fluorine atom), 106.4
C-H: O=C(C=[C]c1cc(C(F)F)nnn1)NC1CCCCC1 + [H] (hydrogen atom), 107.6
N-H: O=C(C=Cc1cc(C(F)F)nnn1)[N]C1CCCCC1 + [H] (hydrogen atom), 108.5
C-H: O=C([C]=Cc1cc(C(F)F)nnn1)NC1CCCCC1 + [H] (hydrogen atom), 110.9
C-H: O=C(C=Cc1[c]c(C(F)F)nnn1)NC1CCCCC1 + [H] (hydrogen atom), 113.2
C-C: [CH]=CC(=O)NC1CCCCC1 + FC(F)c1c[c]nnn1, 116.0

NC(CC(=O)O)CC(F)F:

C-C: N[CH]CC(F)F + [CH2]C(=O)O, 79.6
C-C: N[CH]CC(=O)O + [CH2]C(F)F, 84.7
C-N: [NH2] (amino radical) + O=C(O)C[CH]CC(F)F, 86.8
C-H: N[C](CC(=O)O)CC(F)F + [H] (hydrogen atom), 91.4
C-C: [CH2]C(N)CC(F)F + O=[C]O, 94.7
C-C: [CH2]C(N)CC(=O)O + F[CH]F, 95.8
C-H: NC([CH]C(=O)O)CC(F)F + [H] (hydrogen atom), 96.1
C-H: NC(C[C](F)F)CC(=O)O + [H] (hydrogen atom), 100.7
N-H: [NH]C(CC(=O)O)CC(F)F + [H] (hydrogen atom), 102.5
C-H: NC([CH]C(F)F)CC(=O)O + [H] (hydrogen atom), 102.7
C-O: NC(C[C]=O)CC(F)F + [OH] (hydroxyl radical), 110.5
O-H: NC(CC([O])=O)CC(F)F + [H] (hydrogen atom), 111.2
C-F: NC(C[CH]F)CC(=O)O + [F] (fluorine atom), 121.0

CC(=O)Nc1c[nH]c(C=O)n1:

C-N: C[C]=O (acetyl radical) + [NH]c1c[nH]c(C=O)n1, 84.6
C-C: [CH3] (methyl radical) + O=[C]Nc1c[nH]c(C=O)n1, 90.0
N-H: CC(=O)NC1=C[N]C(C=O)=N1 + [H] (hydrogen atom), 94.0
C-H: CC(=O)Nc1c[nH]c([C]=O)n1 + [H] (hydrogen atom), 94.0
C-H: [CH2]C(=O)Nc1c[nH]c(C=O)n1 + [H] (hydrogen atom), 97.9
N-H: CC(=O)[N]c1c[nH]c(C=O)n1 + [H] (hydrogen atom), 98.5
C-C: CC(=O)Nc1c[nH][c]n1 + [CH]=O (formyl radical), 106.7
C-N: CC([NH])=O + O=Cc1n[c]c[nH]1, 118.5
C-H: CC(=O)Nc1[c][nH]c(C=O)n1 + [H] (hydrogen atom), 122.2

CCc1ccc(C#N)c(F)c1:

C-C: [CH3] (methyl radical) + [CH2]c1ccc(C#N)c(F)c1, 77.4
C-H: C[CH]c1ccc(C#N)c(F)c1 + [H] (hydrogen atom), 86.6
C-H: [CH2]Cc1ccc(C#N)c(F)c1 + [H] (hydrogen atom), 102.1
C-C: [CH2]C (ethyl radical) + N#Cc1cc[c]cc1F, 103.7
C-H: CCc1[c]cc(C#N)c(F)c1 + [H] (hydrogen atom), 114.1
C-H: CCc1c[c]c(C#N)c(F)c1 + [H] (hydrogen atom), 114.7
C-H: CCc1[c]c(F)c(C#N)cc1 + [H] (hydrogen atom), 115.7
C-F: CCc1c[c]c(C#N)cc1 + [F] (fluorine atom), 126.0
C-C: CCc1cc[c]c(F)c1 + [C]#N, 134.6

O=C1C=CCC(c2ccccc2)C1:

C-H: O=C1C=C[CH]C(c2ccccc2)C1 + [H] (hydrogen atom), 83.0
C-H: O=C1C=CC[C](c2ccccc2)C1 + [H] (hydrogen atom), 87.9
C-H: O=C1[CH]C(c2ccccc2)CC=C1 + [H] (hydrogen atom), 92.8
C-C: O=C1C=CC[CH]C1 + [c]1ccccc1 (phenyl radical), 101.1
C-H: O=C1C=[C]CC(c2ccccc2)C1 + [H] (hydrogen atom), 108.3
C-H: O=C1C=CCC(c2[c]cccc2)C1 + [H] (hydrogen atom), 111.9
C-H: O=C1C=CCC(c2c[c]ccc2)C1 + [H] (hydrogen atom), 112.6
C-H: O=C1[C]=CCC(c2ccccc2)C1 + [H] (hydrogen atom), 113.0
C-H: O=C1C=CCC(c2cc[c]cc2)C1 + [H] (hydrogen atom), 113.0

O=[N+]([O-])c1cccc(OCO)c1:

C-O: [O]c1cccc([N+](=O)[O-])c1 + [CH2]O, 72.6
C-N: O=[N+][O-] + OCOc1c[c]ccc1, 73.4
C-H: O=[N+]([O-])c1cccc(O[CH]O)c1 + [H] (hydrogen atom), 97.2
C-O: [CH2]Oc1cccc([N+](=O)[O-])c1 + [OH] (hydroxyl radical), 98.5
C-O: O=[N+]([O-])c1c[c]ccc1 + [O]CO, 100.7
O-H: [O]COc1cccc([N+](=O)[O-])c1 + [H] (hydrogen atom), 106.1
C-H: O=[N+]([O-])c1c[c]cc(OCO)c1 + [H] (hydrogen atom), 113.4
C-H: O=[N+]([O-])c1cc[c]c(OCO)c1 + [H] (hydrogen atom), 114.0
C-H: O=[N+]([O-])c1[c]c(OCO)ccc1 + [H] (hydrogen atom), 115.4
C-H: O=[N+]([O-])c1[c]ccc(OCO)c1 + [H] (hydrogen atom), 116.3

CC(=O)NCNC(=O)C(C)N:

C-C: CC(=O)NCNC(=O)[CH]N + [CH3] (methyl radical), 76.6
C-H: C[C](N)C(=O)NCNC(C)=O + [H] (hydrogen atom), 81.3
C-N: C[CH]C(=O)NCNC(C)=O + [NH2] (amino radical), 81.6
C-C: CC(=O)NCN[C]=O + C[CH]N, 83.4
C-C: [CH3] (methyl radical) + CC(N)C(=O)NCN[C]=O, 89.0
C-H: CC(=O)N[CH]NC(=O)C(C)N + [H] (hydrogen atom), 90.5
C-N: CC([NH])=O + [CH2]NC(=O)C(C)N, 92.7
C-N: [CH2]NC(C)=O + CC(N)C([NH])=O, 95.6
C-H: [CH2]C(=O)NCNC(=O)C(C)N + [H] (hydrogen atom), 98.7
C-N: C[C]=O (acetyl radical) + CC(N)C(=O)NC[NH], 98.9
C-N: CC(=O)NC[NH] + CC(N)[C]=O, 100.2
N-H: CC(=O)NCNC(=O)C(C)[NH] + [H] (hydrogen atom), 100.9
C-H: [CH2]C(N)C(=O)NCNC(C)=O + [H] (hydrogen atom), 102.4
N-H: CC(=O)[N]CNC(=O)C(C)N + [H] (hydrogen atom), 108.5
N-H: CC(=O)NC[N]C(=O)C(C)N + [H] (hydrogen atom), 114.6

CSc1cc(OC(C)=O)ccn1:

C-S: [CH3] (methyl radical) + CC(=O)Oc1ccnc([S])c1, 74.2
C-O: CSc1cc([O])ccn1 + C[C]=O (acetyl radical), 82.0
C-S: C[S] + CC(=O)Oc1c[c]ncc1, 84.7
C-C: CSc1cc(O[C]=O)ccn1 + [CH3] (methyl radical), 93.2
C-H: [CH2]Sc1cc(OC(C)=O)ccn1 + [H] (hydrogen atom), 94.8
C-H: [CH2]C(=O)Oc1ccnc(SC)c1 + [H] (hydrogen atom), 98.5
C-O: CSc1c[c]ccn1 + CC([O])=O, 99.5
C-H: CSc1cc(OC(C)=O)c[c]n1 + [H] (hydrogen atom), 108.1
C-H: CSc1[c]c(OC(C)=O)ccn1 + [H] (hydrogen atom), 114.1
C-H: CSc1cc(OC(C)=O)[c]cn1 + [H] (hydrogen atom), 114.7